Relaxed molecules, calculated positions (Å). Atoms in no particular order

atom	x (Å)	y (Å)	z (Å)
H1	-1.382	2.577	0.059
H2	-0.530	2.168	-1.450
C3	-1.628	0.090	0.977
O4	0.592	2.285	0.287
F5	-1.925	-3.964	1.753
F6	-3.161	-3.903	-0.005
C7	4.102	2.258	-0.137
O8	1.750	1.595	-1.520
H9	2.765	2.818	1.393
H10	4.286	1.864	-1.125
C11	-1.927	-1.248	1.197
C12	-1.931	-3.633	0.458
C13	-0.613	-0.471	-1.132
C14	2.899	2.422	0.400
C15	-1.565	-2.195	0.245
C16	-0.632	1.935	-0.393
C17	1.723	2.046	-0.401
H18	-0.089	-0.164	-2.025
H19	-2.432	-1.555	2.101
F20	-1.091	-4.463	-0.169
H21	-0.631	-2.553	-1.652
C22	-0.912	-1.810	-0.921
F23	5.209	2.578	0.528
C24	-0.970	0.488	-0.185
H25	-1.907	0.830	1.715

Bonds of each atom but hydrogen, with their lengths:
C3: C11 1.389, C24 1.393, H25 1.082
O4: C16 1.443, C17 1.345
F5: C12 1.337
F6: C12 1.342
C7: H10 1.079, C14 1.328, F23 1.330
O8: C17 1.207
C11: C3 1.389, C15 1.391, H19 1.080
C12: F5 1.337, F6 1.342, C15 1.499, F20 1.337
C13: H18 1.080, C22 1.388, C24 1.394
C14: C7 1.328, H9 1.077, C17 1.472
C15: C11 1.391, C12 1.499, C22 1.391
C16: H1 1.086, H2 1.087, O4 1.443, C24 1.500
C17: O4 1.345, O8 1.207, C14 1.472
F20: C12 1.337
C22: C13 1.388, C15 1.391, H21 1.080
F23: C7 1.330
C24: C3 1.393, C13 1.394, C16 1.500

Double bonds: C7=C14, O8=C17
Aromatic bonds: C3:C11, C3:C24, C11:C15, C13:C22, C13:C24, C15:C22

SMILES: O=C(/C=C/F)OCc1ccc(C(F)(F)F)cc1

Atoms in the order of the SMILES: O8, C17, C14, C7, F23, O4, C16, C24, C3, C11, C15, C12, F5, F20, F6, C22, C13

---

atom	x (Å)	y (Å)	z (Å)
H1	1.745	-1.626	1.514
H2	1.663	2.871	2.906
C3	2.263	-0.786	1.056
C4	-0.898	-1.307	-2.685
H5	3.099	1.124	1.723
C6	-1.826	-2.090	-2.003
H7	-2.633	-3.057	-3.745
C8	0.756	3.044	2.330
C9	2.292	0.443	1.988
H10	-3.232	-3.702	-2.215
C11	-0.699	-1.517	0.066
H12	-0.459	3.630	0.081
H13	2.290	0.274	3.063
H14	-3.817	-2.153	-2.809
H15	0.114	0.493	1.867
C16	-0.372	2.564	0.285
H17	-0.308	2.032	-0.662
H18	1.909	0.590	-0.586
H19	0.820	-0.030	-2.553
H20	-0.634	-1.617	1.142
C21	-2.935	-2.792	-2.733
H22	0.671	4.111	2.132
C23	0.110	-0.634	-2.001
H24	-0.108	2.735	2.941
H25	-1.286	2.232	0.803
N26	0.824	2.320	1.073
C27	1.315	0.000	0.115
H28	-0.962	-1.222	-3.762
H29	-2.412	-2.795	-0.063
C30	-1.707	-2.185	-0.616
C31	0.228	-0.725	-0.615
H32	3.204	-1.133	0.635
C33	0.983	0.908	1.325

Bonds of each atom but hydrogen, with their lengths:
C3: H1 1.088, C9 1.543, C27 1.550, H32 1.088
C4: C6 1.393, C23 1.392, H28 1.082
C6: C4 1.393, C21 1.502, C30 1.395
C8: H2 1.088, H22 1.089, H24 1.102, N26 1.452
C9: C3 1.543, H5 1.089, H13 1.088, C33 1.539
C11: H20 1.083, C30 1.388, C31 1.397
C16: H12 1.089, H17 1.088, H25 1.102, N26 1.453
C21: C6 1.502, H7 1.089, H10 1.088, H14 1.092
C23: C4 1.392, H19 1.083, C31 1.394
N26: C8 1.452, C16 1.453, C33 1.443
C27: C3 1.550, H18 1.092, C31 1.497, C33 1.549
C30: C6 1.395, C11 1.388, H29 1.084
C31: C11 1.397, C23 1.394, C27 1.497
C33: C9 1.539, H15 1.105, N26 1.443, C27 1.549

Aromatic bonds: C4:C6, C4:C23, C6:C30, C11:C30, C11:C31, C23:C31

SMILES: Cc1ccc([C@@H]2CC[C@H]2N(C)C)cc1

Atoms in the order of the SMILES: C21, C6, C4, C23, C31, C27, C3, C9, C33, N26, C16, C8, C11, C30

---

atom	x (Å)	y (Å)	z (Å)
O1	1.545	-0.650	0.340
H2	-0.757	-0.644	2.644
H3	-0.218	1.593	-3.079
H4	-0.161	-2.187	2.020
C5	0.440	-0.536	0.841
H6	0.959	-1.085	2.818
C7	-0.567	0.728	-1.040
S8	-1.929	1.464	-1.662
N9	0.575	0.675	-1.692
H10	-1.480	0.197	0.676
H11	1.401	0.222	-1.319
N12	-0.586	0.128	0.219
C13	0.088	-1.139	2.173
O14	0.687	1.233	-2.937

Bonds of each atom but hydrogen, with their lengths:
O1: C5 1.219
C5: O1 1.219, N12 1.371, C13 1.504
C7: S8 1.668, N9 1.316, N12 1.395
S8: C7 1.668
N9: C7 1.316, H11 1.013, O14 1.369
N12: C5 1.371, C7 1.395, H10 1.006
C13: H2 1.087, H4 1.088, C5 1.504, H6 1.085
O14: H3 0.984, N9 1.369

Double bonds: O1=C5, C7=S8

SMILES: CC(=O)NC(=S)NO

Atoms in the order of the SMILES: C13, C5, O1, N12, C7, S8, N9, O14

---

atom	x (Å)	y (Å)	z (Å)
H1	-1.505	0.225	-1.433
H2	2.989	-1.188	-1.770
H3	2.241	1.861	-1.119
H4	2.843	-2.375	-0.455
H5	-2.347	1.074	1.647
H6	2.280	-0.702	-0.214
C7	2.378	-1.515	-0.931
C8	-1.297	0.895	1.410
H9	-0.807	2.966	1.414
H10	-1.026	-2.833	-0.354
C11	-0.074	-2.391	-0.069
O12	0.553	-1.066	1.790
H13	0.540	2.254	-1.723
C14	1.196	2.020	-0.894
S15	0.771	-1.962	-1.610
C16	-2.009	-0.304	-0.622
C17	-0.707	2.127	0.720
H18	0.511	-3.132	0.469
C19	-0.222	-1.197	0.851
H20	-2.220	-1.314	-0.956
H21	-1.285	2.380	-0.171
H22	1.405	1.677	1.160
N23	-1.218	-0.305	0.593
H24	-2.959	0.185	-0.412
H25	-0.760	0.689	2.331
C26	0.729	1.933	0.350

Bonds of each atom but hydrogen, with their lengths:
C7: H2 1.088, H4 1.087, H6 1.088, S15 1.801
C8: H5 1.091, C17 1.530, N23 1.454, H25 1.086
C11: H10 1.088, S15 1.809, H18 1.087, C19 1.515
O12: C19 1.225
C14: H3 1.081, H13 1.083, C26 1.332
S15: C7 1.801, C11 1.809
C16: H1 1.092, H20 1.085, N23 1.450, H24 1.089
C17: C8 1.530, H9 1.093, H21 1.092, C26 1.496
C19: C11 1.515, O12 1.225, N23 1.362
N23: C8 1.454, C16 1.450, C19 1.362
C26: C14 1.332, C17 1.496, H22 1.086

Double bonds: O12=C19, C14=C26

SMILES: C=CCCN(C)C(=O)CSC

Atoms in the order of the SMILES: C14, C26, C17, C8, N23, C16, C19, O12, C11, S15, C7

---

atom	x (Å)	y (Å)	z (Å)
H1	-2.752	-0.204	1.178
O2	-0.414	-1.887	-2.123
H3	1.207	-2.747	0.568
C4	1.670	-0.931	-1.384
C5	1.373	-1.758	0.973
C6	-1.578	0.527	-2.359
C7	1.483	-0.266	2.863
H8	1.929	1.782	2.404
C9	-1.722	2.340	-0.219
H10	-2.508	-1.347	-0.148
H11	-1.942	-0.377	-2.844
C12	0.249	-0.909	-1.895
H13	-1.143	-0.385	0.462
P14	-2.677	0.945	-0.937
C15	1.658	-0.702	0.108
C16	1.286	-1.541	2.344
H17	2.072	1.396	-0.032
C18	-2.213	-0.376	0.246
H19	-0.679	2.072	-0.052
C20	1.857	0.572	0.635
H21	2.092	-1.904	-1.623
H22	-1.606	1.352	-3.068
H23	1.063	-2.367	3.005
H24	2.245	-0.151	-1.880
H25	1.415	-0.098	3.928
C26	1.771	0.790	2.006
H27	-2.173	2.618	0.733
O28	-0.189	0.356	-2.012
H29	-1.775	3.204	-0.881

Bonds of each atom but hydrogen, with their lengths:
O2: C12 1.203
C4: C12 1.510, C15 1.510, H21 1.087, H24 1.089
C5: H3 1.082, C15 1.394, C16 1.391
C6: H11 1.089, P14 1.845, H22 1.088, O28 1.442
C7: C16 1.391, H25 1.080, C26 1.390
C9: P14 1.837, H19 1.090, H27 1.089, H29 1.090
C12: O2 1.203, C4 1.510, O28 1.344
P14: C6 1.845, C9 1.837, C18 1.833
C15: C4 1.510, C5 1.394, C20 1.393
C16: C5 1.391, C7 1.391, H23 1.081
C18: H1 1.090, H10 1.089, H13 1.092, P14 1.833
C20: C15 1.393, H17 1.082, C26 1.391
C26: C7 1.390, H8 1.080, C20 1.391
O28: C6 1.442, C12 1.344

Double bond: O2=C12
Aromatic bonds: C5:C15, C5:C16, C7:C16, C7:C26, C15:C20, C20:C26

SMILES: CP(C)COC(=O)Cc1ccccc1

Atoms in the order of the SMILES: C18, P14, C9, C6, O28, C12, O2, C4, C15, C5, C16, C7, C26, C20

---

atom	x (Å)	y (Å)	z (Å)
H1	-2.576	-1.834	-2.220
H2	-3.666	0.300	-2.457
H3	-0.767	2.054	0.261
Cl4	0.207	-2.207	-1.881
H5	-1.824	2.131	-1.925
C6	-2.771	0.227	-1.851
H7	1.522	-0.975	3.598
C8	2.231	0.193	-0.008
H9	-1.117	-1.729	-0.033
H10	2.438	0.510	-1.022
C11	-0.218	0.156	-0.595
C12	1.713	-0.648	2.586
C13	0.914	-0.042	0.379
C14	-0.916	-1.158	-0.939
H15	-1.787	0.720	0.776
H16	-0.341	-0.657	2.016
C17	3.015	-0.403	2.173
H18	0.195	0.550	-1.528
C19	3.286	0.018	0.880
H20	4.306	0.198	0.574
C21	-2.169	-0.958	-1.733
Cl22	4.321	-0.628	3.290
C23	0.671	-0.465	1.686
H24	-3.123	2.023	-0.762
C25	-2.278	1.472	-1.178
C26	-1.267	1.150	-0.085

Bonds of each atom but hydrogen, with their lengths:
Cl4: C14 1.802
C6: H2 1.083, C21 1.334, C25 1.499
C8: H10 1.082, C13 1.393, C19 1.390
C11: C13 1.506, C14 1.527, H18 1.094, C26 1.532
C12: H7 1.081, C17 1.388, C23 1.389
C13: C8 1.393, C11 1.506, C23 1.395
C14: Cl4 1.802, H9 1.090, C11 1.527, C21 1.497
C17: C12 1.388, C19 1.387, Cl22 1.733
C19: C8 1.390, C17 1.387, H20 1.080
C21: H1 1.082, C6 1.334, C14 1.497
Cl22: C17 1.733
C23: C12 1.389, C13 1.395, H16 1.082
C25: H5 1.095, C6 1.499, H24 1.091, C26 1.523
C26: H3 1.089, C11 1.532, H15 1.094, C25 1.523

Double bond: C6=C21
Aromatic bonds: C8:C13, C8:C19, C12:C17, C12:C23, C13:C23, C17:C19

SMILES: Clc1ccc([C@@H]2CCC=C[C@H]2Cl)cc1

Atoms in the order of the SMILES: Cl22, C17, C12, C23, C13, C11, C26, C25, C6, C21, C14, Cl4, C8, C19

---

atom	x (Å)	y (Å)	z (Å)
C1	2.163	-0.501	0.780
H2	1.863	-1.361	1.369
C3	1.026	0.480	0.607
C4	-1.307	0.698	-0.338
H5	-1.330	1.722	-0.005
Cl6	3.515	0.285	1.638
H7	-1.543	-1.473	-1.169
Br8	-3.920	1.157	-1.322
C9	-0.148	-0.133	-0.112
H10	0.686	0.848	1.577
O11	-2.431	-1.073	-1.422
O12	-0.102	-1.314	-0.488
H13	1.358	1.357	0.046
H14	2.543	-0.847	-0.175
C15	-2.372	0.157	-0.984

Bonds of each atom but hydrogen, with their lengths:
C1: H2 1.085, C3 1.512, Cl6 1.784, H14 1.085
C3: C1 1.512, C9 1.507, H10 1.092, H13 1.093
C4: H5 1.077, C9 1.444, C15 1.358
Cl6: C1 1.784
Br8: C15 1.874
C9: C3 1.507, C4 1.444, O12 1.240
O11: H7 1.006, C15 1.307
O12: C9 1.240
C15: C4 1.358, Br8 1.874, O11 1.307

Double bonds: C4=C15, C9=O12

SMILES: O=C(/C=C(\O)Br)CCCl

Atoms in the order of the SMILES: O12, C9, C4, C15, O11, Br8, C3, C1, Cl6

---

atom	x (Å)	y (Å)	z (Å)
C1	1.396	-3.260	-2.508
H2	-2.660	0.551	1.950
C3	0.815	2.530	1.537
C4	-1.793	1.107	2.311
Si5	-0.703	1.673	0.913
H6	-1.076	-2.218	-1.771
H7	0.555	3.430	2.094
H8	1.463	2.818	0.709
H9	2.426	-3.530	-2.735
H10	-2.164	1.962	2.877
H11	2.053	-1.044	0.468
C12	2.145	-1.922	-0.169
O13	-0.121	0.343	0.096
C14	-0.386	-1.510	-1.327
H15	-2.542	2.210	-0.652
H16	-1.962	-0.557	-0.274
H17	-2.021	3.644	0.228
C18	-1.668	2.738	-0.266
C19	-0.901	-0.590	-0.507
P20	1.364	-1.565	-1.795
H21	-1.243	0.463	2.999
H22	0.978	-3.999	-1.823
H23	1.676	-2.774	0.324
H24	3.203	-2.130	-0.324
H25	-1.052	3.032	-1.115
H26	0.831	-3.277	-3.439
H27	1.384	1.876	2.199

Bonds of each atom but hydrogen, with their lengths:
C1: H9 1.089, P20 1.839, H22 1.091, H26 1.089
C3: Si5 1.852, H7 1.090, H8 1.090, H27 1.091
C4: H2 1.091, Si5 1.861, H10 1.090, H21 1.091
Si5: C3 1.852, C4 1.861, O13 1.666, C18 1.859
C12: H11 1.089, P20 1.839, H23 1.090, H24 1.089
O13: Si5 1.666, C19 1.357
C14: H6 1.084, C19 1.336, P20 1.812
C18: Si5 1.859, H15 1.092, H17 1.091, H25 1.089
C19: O13 1.357, C14 1.336, H16 1.087
P20: C1 1.839, C12 1.839, C14 1.812

Double bond: C14=C19

SMILES: CP(C)/C=C\O[Si](C)(C)C

Atoms in the order of the SMILES: C12, P20, C1, C14, C19, O13, Si5, C18, C4, C3